Isomers, computed (gas phase, 298.15 K)

C9H14ClFO (±0.5 kcal/mol)

isomer: ΔH relative to the lowest isomer listed (kcal/mol)
- C=C[C@H]1C[C@](F)(Cl)CC[C@H]1OC: 0.0
- C=C[C@H]1C[C@H](Cl)[C@@H](F)[C@H]1CCO: 1.8

C18H18N4O (±0.3 kcal/mol)

- N[C@H](/N=C/c1ccc(COc2ccccc2)cc1)c1ncc[nH]1: 0.0
- N[C@H](/N=C\c1ccc(COc2ccccc2)cc1)c1ncc[nH]1: 4.5

C9H14O2 (±0.2 kcal/mol)

- CC(=O)[C@H]1CCC=C[C@@H]1CO: 0.0
- CC(=O)[C@H]1CCC=C[C@H]1CO: 1.5

C9H10 (±0.4 kcal/mol)

- C=C(C)c1ccccc1: 0.0
- C=C[C@@H]1[C@@H]2C=CC=C[C@H]12: 39.1
- C#CC/C=C/C=C/C=C: 63.9
- C#C[C@H]1CC[C@H](C#C)C1: 69.9
- C#C/C=C\C=C\C1CC1: 71.6
- C#C/C=C\[C@H]1C[C@@H]1C=C: 74.6

C6H14OSSi (±0.19 kcal/mol)

- C[Si](C)(C)/C=C/OCS: 0.0
- C[Si](C)(C)/C=C\OCS: 1.0

C14H15NO (±0.3 kcal/mol)

- C#CC/C=C/CO[C@H](C=C)c1ccncc1: 0.0
- C#CC/C=C\CO[C@H](C=C)c1ccncc1: 0.7

C12H13N7O2S3 (±0.3 kcal/mol)

- CSC[C@H]1c2snnc2N[C@@H](C#Cc2nncs2)[C@@H]1NOC(N)=O: 0.0
- CSC[C@H]1c2snnc2N[C@H](C#Cc2nncs2)[C@@H]1NOC(N)=O: 1.6
- CSC[C@H]1c2snnc2N[C@H](C#Cc2nncs2)[C@H]1NOC(N)=O: 1.8
- CSC[C@H]1c2snnc2N[C@@H](C#Cc2nncs2)[C@H]1NOC(N)=O: 3.8

C12H17N5OS (±0.8 kcal/mol)

- C[C@H]1C[C@@H]2CC[C@H](NC(=O)c3nc[nH]n3)N[C@]23S[C@H]13: 0.0
- COc1cncc(C(C)(C)CCNc2nnsn2)c1: 31.1
- ON[C@H]1C[C@@H](CSc2nc3ccncc3[nH]2)CCN1: 34.8
- COc1cnc(SC)nc1NN[C@H](C)c1ccc[nH]1: 36.3